Computed bonds broken and formed (gas phase, 298.15 K, bond dissociation enthalpies in kcal/mol, machine-learned potential, ±0.5 kcal/mol)

CC(=O)C1CCC(C)C1 + hydrogen chloride (Cl) -> CC(=O)C1CCC(C)C1Cl + hydrogen ([H][H])
Broken: C-H in CC(=O)C1CCC(C)C1 97.4, Cl-H in hydrogen chloride (Cl) 103.0
Formed: C-Cl in CC(=O)C1CCC(C)C1Cl 83.8, H-H in hydrogen ([H][H]) 104.1
ΔH = 200.4 - 187.9 = 12.5 kcal/mol

Brc1ccc(-c2ccccc2)s1 + hydrogen chloride (Cl) -> chlorobenzene (Clc1ccccc1) + 2-bromothiophene (Brc1cccs1)
Broken: C-C in Brc1ccc(-c2ccccc2)s1 123.0, Cl-H in hydrogen chloride (Cl) 103.0
Formed: C-Cl in chlorobenzene (Clc1ccccc1) 96.9, C-H in 2-bromothiophene (Brc1cccs1) 117.6
ΔH = 226.0 - 214.5 = 11.5 kcal/mol